**Reaction thermochemistry, computed (gas phase, 298.15 K, machine-learned potential, ±0.03 eV)**

{"reaction": "OCCc1cccc(O)c1 + ClCl (chlorine) = OCCc1cc(O)cc(Cl)c1 + Cl (hydrogen chloride)", "type": "chlorination of the aromatic ring", "delta_h_ev": -1.269, "delta_g_ev": -1.245, "log10_k": 21.0}
{"reaction": "CP(C)(=O)C1CCCC(C=O)C1 + [H][H] (hydrogen) = CP(C)(=O)C1CCCC(CO)C1", "type": "hydrogenation of the C=O bond", "delta_h_ev": -0.712, "delta_g_ev": -0.346, "log10_k": 5.9}
{"reaction": "NC(=O)CNCF + ClCl (chlorine) = NC(=O)CNC(F)Cl + Cl (hydrogen chloride)", "type": "chlorination of a saturated carbon", "delta_h_ev": -1.291, "delta_g_ev": -1.256, "log10_k": 21.2}
{"reaction": "O=C(O)c1c[nH]c(Br)n1 + ClCl (chlorine) = O=C(O)c1nc(Br)[nH]c1Cl + Cl (hydrogen chloride)", "type": "chlorination of the aromatic ring", "delta_h_ev": -1.027, "delta_g_ev": -1.010, "log10_k": 17.1}
{"reaction": "[N-]=[N+]=CCCCCC(=O)O + CO (methanol) = COC(=O)CCCCC=[N+]=[N-] + O (water)", "type": "esterification with methanol", "delta_h_ev": -0.201, "delta_g_ev": -0.125, "log10_k": 2.1}
{"reaction": "C#Cc1nc(S(C)(=O)=O)co1 + C (methane) = C#C (acetylene) + Cc1nc(S(C)(=O)=O)co1", "type": "exchange of groups with methane", "delta_h_ev": -0.093, "delta_g_ev": -0.113, "log10_k": 1.9}
{"reaction": "CC(C)c1nc(S(=O)(=O)Nc2cccnc2)cs1 + C (methane) = CCC (propane) + Cc1nc(S(=O)(=O)Nc2cccnc2)cs1", "type": "exchange of groups with methane", "delta_h_ev": 0.217, "delta_g_ev": 0.100, "log10_k": -1.7}
{"reaction": "C=CC(SC#N)c1ccncc1 + Br (hydrogen bromide) = CC(Br)C(SC#N)c1ccncc1", "type": "addition of hydrogen bromide to the C=C bond", "delta_h_ev": -0.790, "delta_g_ev": -0.296, "log10_k": 5.0}